# Enthalpies of isomers, computed (gas phase, 298.15 K, machine-learned potential, ±0.011 eV)

## C13H24N4S

isomer: relative enthalpy (eV)
CN(C)[C@@H](N)[C@H]1C[C@H](NCn2cccc2)CCS1: 0.114
CN(C)[C@@H](N)[C@@H]1C[C@@H](NCn2cccc2)CCS1: 0.049
CN(C)[C@@H](N)[C@H]1C[C@@H](NCn2cccc2)CCS1: 0.002
CN(C)[C@@H](N)[C@@H]1C[C@H](NCn2cccc2)CCS1: 0.000

## C10H18N2O

O/N=C/[C@@H]1CCC[C@H]2NCCC[C@@H]12: 0.376
O/N=C/[C@@H]1CCC[C@@H]2NCCC[C@H]12: 0.173
O/N=C/[C@@H]1CCC[C@H]2NCCC[C@H]12: 0.082
O/N=C/[C@@H]1CCC[C@@H]2NCCC[C@@H]12: 0.000